# Computed tautomers (gas phase, 298.15 K, from a machine-learned potential, ±0.5 kcal/mol)

| tautomer A | tautomer B | ΔH (A to B) (kcal/mol) | ΔG (A to B) (kcal/mol) |
| --- | --- | --- | --- |
| CC1CCCC1C(=O)O | CC1CCCC1=C(O)O | 25.0 | 24.4 |
| CCOC(=O)CBr | CCOC(O)=CBr | 22.9 | 23.3 |
| CC(=O)ON=CC(F)F | C=C(O)ON=CC(F)F | 22.9 | 23.8 |
| CC(=O)N(C)CC(C)(C)C | C=C(O)N(C)CC(C)(C)C | 24.8 | 25.0 |
| COc1ccc(C(C)N=O)cc1 | COc1ccc(C(C)=NO)cc1 | -18.9 | -18.8 |
| NCC(=O)SCc1ccc(N)cc1 | NC=C(O)SCc1ccc(N)cc1 | 13.0 | 13.3 |
| NCC(=O)SCc1ccc(N)cc1 | N=CC(O)SCc1ccc(N)cc1 | 13.6 | 14.3 |